**Computed conformers (isolated molecules, atoms numbered as in the SMILES, hydrogens last, from a machine-learned potential, ±0.004 eV)**

NN[C@@H]1CCOC[C@]1(O)C=O:

| conformer | shape | relative energy (eV) |
| --- | --- | --- |
| 1 | H12-N1-N2-C3 -139°; N1-N2-C3-C4 69°; C7-C8-O9-H22 -109°; C7-C8-C10-O11 114°; N2 on C3 equatorial; O9 on C8 equatorial; C10 on C8 axial; hydrogen bond O9-H···O11 1.98 Å | 0.000 |
| 2 | H12-N1-N2-C3 -89°; N1-N2-C3-C4 -68°; C7-C8-O9-H22 -110°; C7-C8-C10-O11 113°; N2 on C3 equatorial; O9 on C8 equatorial; C10 on C8 axial; hydrogen bond O9-H···O11 1.99 Å | 0.024 |
| 3 | H12-N1-N2-C3 85°; N1-N2-C3-C4 -70°; C7-C8-O9-H22 -110°; C7-C8-C10-O11 112°; N2 on C3 equatorial; O9 on C8 equatorial; C10 on C8 axial; hydrogen bond O9-H···O11 1.99 Å | 0.045 |
| 4 | H12-N1-N2-C3 -105°; N1-N2-C3-C4 166°; C7-C8-O9-H22 158°; C7-C8-C10-O11 -126°; N2 on C3 equatorial; O9 on C8 equatorial; C10 on C8 axial | 0.046 |
| 5 | H12-N1-N2-C3 90°; N1-N2-C3-C4 -164°; C7-C8-O9-H22 -113°; C7-C8-C10-O11 118°; N2 on C3 equatorial; O9 on C8 equatorial; C10 on C8 axial; hydrogen bond N1-H···O9 2.18 Å; hydrogen bond O9-H···O11 1.99 Å | 0.139 |

FC(F)(F)Oc1conc1S:

| conformer | shape | relative energy (eV) |
| --- | --- | --- |
| 1 | F1-C2-O5-C6 -178°; C2-O5-C6-C7 -81°; N9-C10-S11-H13 -2° | 0.000 |
| 2 | F1-C2-O5-C6 -177°; C2-O5-C6-C7 -79°; N9-C10-S11-H13 -176° | 0.008 |
| 3 | F1-C2-O5-C6 -180°; C2-O5-C6-C7 -1°; N9-C10-S11-H13 0° | 0.024 |
| 4 | F1-C2-O5-C6 -60°; C2-O5-C6-C7 0°; N9-C10-S11-H13 180° | 0.031 |

CC(=O)O[C@@H]1CCC=C[C@@H]1F:

| conformer | shape | relative energy (eV) |
| --- | --- | --- |
| 1 | C1-C2-O4-C5 -179°; C2-O4-C5-C6 -163° | 0.000 |
| 2 | C1-C2-O4-C5 -178°; C2-O4-C5-C6 -86° | 0.040 |
| 3 | C1-C2-O4-C5 -175°; C2-O4-C5-C6 -139° | 0.055 |
| 4 | C1-C2-O4-C5 174°; C2-O4-C5-C6 41° | 0.234 |

COS(=O)(=O)c1cccc(CC#N)c1:

| conformer | shape | relative energy (eV) |
| --- | --- | --- |
| 1 | C1-O2-S3-O4 -64°; O2-S3-C6-C7 87°; C9-C10-C11-C12 -5° | 0.000 |
| 2 | C1-O2-S3-O4 -63°; O2-S3-C6-C7 82°; C9-C10-C11-C12 1° | 0.001 |